Bonds broken and formed (calculated, isolated molecules, 298.15 K, bond dissociation enthalpies in kcal/mol, ±0.6 kcal/mol)

CC(=O)NCC#CCC(C)(C)C + hydrogen sulfide, S -> CC(=O)S + CC(C)(C)CC#CCN: ΔH 12.2 kcal/mol
  broken: C-N in CC(=O)NCC#CCC(C)(C)C 96.4, S-H in hydrogen sulfide, S 90.9
  formed: C-S in CC(=O)S 74.1, N-H in CC(C)(C)CC#CCN 101.0

CC(=O)NCC#CCC(C)C + bromine, BrBr -> CC(=O)NCBr + CC(C)CC#CBr: ΔH 2.0 kcal/mol
  broken: C-C in CC(=O)NCC#CCC(C)C 116.1, Br-Br in bromine, BrBr 46.0
  formed: C-Br in CC(=O)NCBr 64.5, C-Br in CC(C)CC#CBr 95.6